Geometry, computed (isolated molecules, Å, at the energy minimum):

48
C13H24BN5O4S
O -1.0968 1.7398 1.8317
C 0.4607 3.6393 1.4356
C -0.3903 -1.5531 -3.4750
H 1.6961 -2.0247 -3.4182
H -1.1530 0.4986 3.4700
H 1.9382 -2.7609 0.3007
H -1.2716 -1.7035 -2.8505
H -3.0437 2.1227 3.5828
H -1.1829 0.2327 -4.3550
N 1.7794 5.2163 0.8253
C 0.8184 -2.1294 -2.7668
H -0.7923 -1.9486 -0.6527
H 1.1137 0.9036 0.7628
C -1.7650 0.7263 2.5905
H -1.2464 -2.2494 1.4937
H -0.3603 -1.3580 2.7635
H -0.7619 0.8982 -0.3220
H 0.4583 3.4842 3.9716
H 1.5008 4.8011 -1.1562
H -3.6982 1.4475 2.0757
H 1.6907 -4.8499 -1.4838
C -0.0519 -1.1470 -0.5764
H 0.5548 0.0512 -4.5718
H 0.2668 -4.2094 -0.6493
H -0.5554 -2.1425 -4.3793
H -1.7577 -0.0402 -1.3962
C -0.7787 -1.3017 1.7550
O -0.1467 2.7737 3.7409
N 0.4524 3.5797 0.1044
H 1.8537 -0.7261 -1.4905
C -3.1333 1.2227 2.9778
B -0.3096 2.6732 2.3958
C 1.1820 -1.5749 -1.3820
N 1.2728 4.6370 1.8808
O -1.9032 -0.3950 1.7922
O 0.5522 -3.5225 -2.5689
C 1.9026 -2.7848 -0.7855
C 1.2936 -0.0875 1.1887
N 1.2713 4.5635 -0.2052
H 2.9207 -2.8254 -1.1742
H 1.3445 0.0096 2.2728
N 0.2724 -1.0542 0.8421
C -0.7235 0.1573 -1.1173
H -3.6567 0.4581 3.5469
H 2.2681 -0.4313 0.8377
C 1.0918 -3.9545 -1.3197
S 0.0877 1.0283 -2.4766
C -0.2644 -0.0900 -3.8660
SMILES: C[C@@H](OCN(C)[C@H]1CSCC[C@@H]2OCC[C@@H]21)OB(O)c1nn[nH]n1